## Geometry, computed (gas phase, Å, at the energy minimum)

30
C13H15NO
C 0.376 -0.788 -0.195
H 2.502 2.238 -2.336
H -0.835 0.492 -2.348
N 0.572 -2.615 -3.141
C 0.563 -0.471 2.196
H 1.092 -0.096 3.061
H 2.228 3.135 -0.775
H 0.419 3.236 -3.291
C 0.234 0.691 -2.255
H -3.096 -1.466 3.407
H 0.633 0.800 -3.266
H -2.418 -1.957 4.975
H -1.354 -1.877 -0.836
C 0.737 -1.704 -2.447
C 1.062 -0.295 0.917
H -2.200 -2.999 3.553
C 0.473 1.958 -1.482
C -1.332 -1.655 1.291
H 0.127 4.138 -1.737
H -2.258 -2.194 1.414
C -0.640 -1.152 2.389
H 1.996 0.235 0.778
C 1.791 2.663 -1.641
C 0.537 3.263 -2.218
C -0.817 -1.468 0.010
O -1.047 -1.278 3.678
H 1.978 -0.328 -1.521
C -2.262 -1.967 3.902
C 0.906 -0.527 -1.588
H 0.034 1.988 -0.495

Structure: COc1ccc([C@@H](C#N)CC2CC2)cc1

18
C5H7N3O3
O -0.457 -1.199 -1.114
H 0.905 3.791 -0.587
C 0.854 2.814 -0.144
O -0.424 -2.929 0.339
H -1.790 0.512 1.455
N -0.320 2.208 0.049
H -2.250 -1.347 -0.086
H -0.483 -0.689 1.552
C 1.868 1.974 0.319
O 0.975 -2.788 -1.423
H 1.277 -3.617 -1.037
N 0.016 1.059 0.613
C -1.505 -0.598 -0.345
H 2.933 2.110 0.337
N 1.311 0.857 0.792
C -0.011 -2.356 -0.634
C -0.968 0.045 0.916
H -1.932 0.153 -1.002

Structure: O=C(O)OCCn1nccn1

25
C9H12N2O2
C 1.739 1.637 1.725
C -0.276 -1.677 -0.422
H 1.557 3.464 -1.120
C -2.614 -1.175 -0.737
H 1.849 -1.878 -0.367
H 1.875 3.743 1.319
H 1.233 1.210 -2.075
O -2.441 -0.545 1.539
H -1.131 0.173 -0.612
O -3.937 -2.029 1.018
H -0.362 -1.799 0.664
H 1.879 1.751 2.790
C 1.557 2.600 -0.471
C 1.376 1.329 -1.009
H -0.434 -2.654 -0.882
C 1.558 0.371 1.183
H 1.235 -1.143 -1.847
N -3.028 -1.262 0.747
H 1.557 -0.495 1.833
C 1.374 0.201 -0.191
C 1.738 2.757 0.898
N -1.288 -0.769 -0.947
H -3.326 -0.468 -1.155
C 1.120 -1.169 -0.763
H -2.809 -2.173 -1.117

Structure: O=[N+]([O-])CNCCc1ccccc1